Conformers (computed, isolated molecules, atoms numbered as in the SMILES, hydrogens last, ±0.4 kJ/mol)

FC(F)(F)Oc1cccnc1/C=C/[C@@]1(Cl)CCCC[C@@H]2CCN[C@H]21

conformer	shape	energy above the lowest (kJ/mol)
1	F1-C2-O5-C6 56°; C2-O5-C6-C7 84°; N10-C11-C12-C13 -8°; C12-C13-C14-Cl15 -112°	0.00
2	F1-C2-O5-C6 56°; C2-O5-C6-C7 83°; N10-C11-C12-C13 -6°; C12-C13-C14-Cl15 -2°	2.25
3	F1-C2-O5-C6 63°; C2-O5-C6-C7 -82°; N10-C11-C12-C13 6°; C12-C13-C14-Cl15 -113°	6.87
4	F1-C2-O5-C6 72°; C2-O5-C6-C7 -27°; N10-C11-C12-C13 0°; C12-C13-C14-Cl15 37°	14.69
5	F1-C2-O5-C6 176°; C2-O5-C6-C7 9°; N10-C11-C12-C13 -6°; C12-C13-C14-Cl15 34°	14.76

FC(F)(F)Oc1cccnc1/C=C/[C@@]1(Cl)CCCC[C@H]2CCN[C@H]21

conformer	shape	energy above the lowest (kJ/mol)
1	F1-C2-O5-C6 -177°; C2-O5-C6-C7 -83°; N10-C11-C12-C13 5°; C12-C13-C14-Cl15 -136°	0.00
2	F1-C2-O5-C6 177°; C2-O5-C6-C7 83°; N10-C11-C12-C13 -7°; C12-C13-C14-Cl15 11°	0.05
3	F1-C2-O5-C6 172°; C2-O5-C6-C7 81°; N10-C11-C12-C13 150°; C12-C13-C14-Cl15 3°	7.07
4	F1-C2-O5-C6 56°; C2-O5-C6-C7 83°; N10-C11-C12-C13 -2°; C12-C13-C14-Cl15 1°	11.84

FC(F)(F)Oc1cccnc1/C=C\[C@@]1(Cl)CCCC[C@@H]2CCN[C@@H]21

conformer	shape	energy above the lowest (kJ/mol)
1	F1-C2-O5-C6 -64°; C2-O5-C6-C7 83°; N10-C11-C12-C13 -41°; C12-C13-C14-Cl15 -156°	0.00
2	F1-C2-O5-C6 175°; C2-O5-C6-C7 78°; N10-C11-C12-C13 62°; C12-C13-C14-Cl15 16°; hydrogen bond N23-H···N10 2.16 Å	1.44
3	F1-C2-O5-C6 55°; C2-O5-C6-C7 84°; N10-C11-C12-C13 115°; C12-C13-C14-Cl15 -16°	4.32
4	F1-C2-O5-C6 -56°; C2-O5-C6-C7 -11°; N10-C11-C12-C13 116°; C12-C13-C14-Cl15 -15°	6.12